Effects of one substituent, calculated (isolated molecules, 298.15 K, ±0.02 eV):

Bond dissociation enthalpy:

substituent,molecule,product,bond dissociation enthalpy (eV)
4-nitrophenyl,O=[N+]([O-])c1ccc([SiH2]CC(F)F)cc1,O=[N+]([O-])c1ccc([SiH2][CH]C(F)F)cc1 + [H],4.359
methylsulfinyl,CS(=O)[SiH2]CC(F)F,CS(=O)[SiH2][CH]C(F)F + [H],4.366
2-hydroxyethyl,OCC[SiH2]CC(F)F,OCC[SiH2][CH]C(F)F + [H],4.367
4-methoxyphenyl,COc1ccc([SiH2]CC(F)F)cc1,COc1ccc([SiH2][CH]C(F)F)cc1 + [H],4.373
2-furyl,FC(F)C[SiH2]c1ccco1,FC(F)[CH][SiH2]c1ccco1 + [H],4.387
H,FC(F)C[SiH3],FC(F)[CH][SiH3] + [H],4.391

substituent,molecule,product,bond dissociation enthalpy (eV)
tert-butyl,Cc1coc(C(C)(C)C)n1,Cc1[c]oc(C(C)(C)C)n1 + [H],5.242
isopropyl,Cc1coc(C(C)C)n1,Cc1[c]oc(C(C)C)n1 + [H],5.244
aminomethyl,Cc1coc(CN)n1,Cc1[c]oc(CN)n1 + [H],5.247
ethyl,CCc1nc(C)co1,CCc1nc(C)[c]o1 + [H],5.247
methyl,Cc1coc(C)n1,Cc1[c]oc(C)n1 + [H],5.252
vinyl,C=Cc1nc(C)co1,C=Cc1nc(C)[c]o1 + [H],5.252
benzyl,Cc1coc(Cc2ccccc2)n1,Cc1[c]oc(Cc2ccccc2)n1 + [H],5.253
ethynyl,C#Cc1nc(C)co1,C#Cc1nc(C)[c]o1 + [H],5.257
acetyl,CC(=O)c1nc(C)co1,CC(=O)c1nc(C)[c]o1 + [H],5.257
formyl,Cc1coc(C=O)n1,Cc1[c]oc(C=O)n1 + [H],5.258
phenyl,Cc1coc(-c2ccccc2)n1,Cc1[c]oc(-c2ccccc2)n1 + [H],5.259
cyclopropyl,Cc1coc(C2CC2)n1,Cc1[c]oc(C2CC2)n1 + [H],5.261
methoxycarbonyl,COC(=O)c1nc(C)co1,COC(=O)c1nc(C)[c]o1 + [H],5.262
H,Cc1cocn1,Cc1[c]ocn1 + [H],5.265
dimethylamino,Cc1coc(N(C)C)n1,Cc1[c]oc(N(C)C)n1 + [H],5.268
methylthio,CSc1nc(C)co1,CSc1nc(C)[c]o1 + [H],5.275
acetoxy,CC(=O)Oc1nc(C)co1,CC(=O)Oc1nc(C)[c]o1 + [H],5.275
carbamoyl,Cc1coc(C(N)=O)n1,Cc1[c]oc(C(N)=O)n1 + [H],5.276
hydroxymethyl,Cc1coc(CO)n1,Cc1[c]oc(CO)n1 + [H],5.276
bromo,Cc1coc(Br)n1,Cc1[c]oc(Br)n1 + [H],5.277
chloro,Cc1coc(Cl)n1,Cc1[c]oc(Cl)n1 + [H],5.280
mercapto,Cc1coc(S)n1,Cc1[c]oc(S)n1 + [H],5.284
amino,Cc1coc(N)n1,Cc1[c]oc(N)n1 + [H],5.284
methoxy,COc1nc(C)co1,COc1nc(C)[c]o1 + [H],5.285
cyano,Cc1coc(C#N)n1,Cc1[c]oc(C#N)n1 + [H],5.287
trifluoromethyl,Cc1coc(C(F)(F)F)n1,Cc1[c]oc(C(F)(F)F)n1 + [H],5.289
carboxy,Cc1coc(C(=O)O)n1,Cc1[c]oc(C(=O)O)n1 + [H],5.290
nitro,Cc1coc([N+](=O)[O-])n1,Cc1[c]oc([N+](=O)[O-])n1 + [H],5.293
methylsulfonyl,Cc1coc(S(C)(=O)=O)n1,Cc1[c]oc(S(C)(=O)=O)n1 + [H],5.294
hydroxy,Cc1coc(O)n1,Cc1[c]oc(O)n1 + [H],5.297
fluoro,Cc1coc(F)n1,Cc1[c]oc(F)n1 + [H],5.302
acetamido,CC(=O)Nc1nc(C)co1,CC(=O)Nc1nc(C)[c]o1 + [H],5.304

Exchange of bromine for amino with N:

substituent,molecule,product,reaction enthalpy (eV)
methylsulfonyl,CS(=O)(=O)CC(Br)C(F)F,CS(=O)(=O)CC(N)C(F)F + Br,-0.033
formyl,O=CCC(Br)C(F)F,NC(CC=O)C(F)F + Br,0.001
4-pyridyl,FC(F)C(Br)Cc1ccncc1,NC(Cc1ccncc1)C(F)F + Br,0.027
mercapto,FC(F)C(Br)CS,NC(CS)C(F)F + Br,0.030
4-fluorophenyl,Fc1ccc(CC(Br)C(F)F)cc1,NC(Cc1ccc(F)cc1)C(F)F + Br,0.033
cyanomethyl,N#CCCC(Br)C(F)F,N#CCCC(N)C(F)F + Br,0.066
H,CC(Br)C(F)F,CC(N)C(F)F + Br,0.072
propargyl,C#CCCC(Br)C(F)F,C#CCCC(N)C(F)F + Br,0.072
methyl,CCC(Br)C(F)F,CCC(N)C(F)F + Br,0.088